One bond to hydrogen stretched or pressed, calculated positions (Å) and forces (eV/Å, ±0.009). Atoms in the order of the SMILES, hydrogens last

molecule	bond	relaxed length (Å)	length (Å)	force on H, away from its neighbour (eV/Å)	energy above the relaxed shape (eV)
C#CCCO/C=C\[C@H]1CO1	C1–H11	1.062	1.380	-5.512	1.170
C=Cc1cccnc1CC	C10–H19	1.088	1.307	-3.963	0.528

# C#CCCO/C=C\[C@H]1CO1

Positions:
C1 -3.828 -1.828 2.244
C2 -2.877 -1.218 1.825
C3 -1.704 -0.535 1.288
C4 -0.799 -1.510 0.543
O5 0.350 -0.851 0.036
C6 0.121 -0.111 -1.084
C7 0.927 0.885 -1.454
C8 2.085 1.335 -0.669
C9 3.274 1.886 -1.323
O10 2.335 2.753 -0.691
H11 -4.924 -2.508 2.734
H12 -2.016 0.263 0.613
H13 -1.137 -0.071 2.096
H14 -0.436 -2.282 1.216
H15 -1.348 -1.988 -0.272
H16 -0.734 -0.413 -1.678
H17 0.719 1.396 -2.383
H18 2.207 0.881 0.305
H19 4.235 1.813 -0.830
H20 3.295 1.947 -2.404

Forces:
C1 -4.495 -2.806 2.009
C2 0.095 0.064 -0.052
C3 0.030 0.033 0.016
C4 -0.027 -0.002 -0.008
O5 0.016 0.017 -0.017
C6 0.026 -0.012 0.033
C7 -0.008 0.011 -0.018
C8 0.016 0.027 -0.035
C9 -0.025 0.000 0.030
O10 -0.002 -0.012 0.007
H11 4.376 2.722 -1.955
H12 0.002 -0.007 0.000
H13 -0.006 -0.003 -0.012
H14 0.000 -0.002 0.000
H15 0.002 -0.005 0.006
H16 -0.016 -0.001 -0.016
H17 0.001 -0.012 0.013
H18 0.001 -0.008 0.021
H19 0.009 -0.004 -0.003
H20 0.005 0.000 -0.020

# C=Cc1cccnc1CC

Positions:
C1 0.863 2.546 1.285
C2 0.183 1.679 0.530
C3 0.337 0.217 0.595
C4 0.687 -0.417 1.787
C5 0.824 -1.795 1.818
C6 0.587 -2.503 0.648
N7 0.249 -1.923 -0.504
C8 0.132 -0.590 -0.538
C9 -0.263 -0.014 -1.869
C10 -1.782 0.073 -2.012
H11 0.691 3.608 1.202
H12 1.617 2.219 1.989
H13 -0.532 2.065 -0.185
H14 0.827 0.169 2.685
H15 1.091 -2.313 2.728
H16 0.666 -3.583 0.630
H17 0.186 0.968 -2.008
H18 0.136 -0.673 -2.639
H19 -2.310 -1.116 -1.891
H20 -2.059 0.474 -2.986
H21 -2.218 0.713 -1.244

Forces:
C1 0.025 -0.034 0.019
C2 0.013 0.003 0.007
C3 -0.007 0.021 -0.040
C4 0.011 -0.035 0.043
C5 -0.006 0.027 -0.003
C6 -0.012 0.009 -0.005
N7 0.016 0.031 -0.009
C8 0.011 -0.043 0.013
C9 -0.143 -0.241 0.011
C10 -1.287 -3.101 0.290
H11 -0.005 0.022 -0.004
H12 -0.017 0.010 -0.008
H13 -0.009 0.004 -0.009
H14 -0.002 -0.004 -0.009
H15 -0.002 -0.003 0.008
H16 0.008 -0.007 -0.001
H17 -0.026 0.058 -0.009
H18 0.003 0.021 0.013
H19 1.583 3.616 -0.354
H20 -0.076 -0.180 0.012
H21 -0.078 -0.173 0.036